Geometry (computed, isolated molecules, Å, at the energy minimum):

45
C15H22F2N2O3S
C 0.8751 0.0327 -1.9211
H 1.9084 -0.2817 -1.9830
C 0.0786 0.0579 -3.0577
C 0.0790 -1.6063 1.3550
N 1.2295 0.3617 0.4634
H 0.6984 -0.6200 4.4554
H 0.5002 -0.2280 -4.0123
F 0.2659 -3.1536 4.7241
C -1.2648 0.4250 -2.9818
C -2.1506 0.3693 -4.1936
C 1.9002 -0.5205 2.6670
H -2.9555 1.1024 -4.1019
H -1.1612 -1.7133 3.1200
H -1.9614 -1.7556 -4.4770
H 2.3486 0.4223 2.9732
C -0.4092 -2.3206 2.6110
H -3.3282 -1.2876 -3.4709
H 2.5204 1.7014 -0.4581
C 1.4168 -1.2454 3.9209
O 2.7131 3.8993 1.1665
H 1.4632 -3.2414 3.1229
N 0.4304 3.4716 0.3064
H -0.8727 -3.2727 2.3540
H 0.6204 4.3925 -0.0601
H -0.4798 3.3802 0.7340
H 2.2522 -1.4340 4.5944
H -1.5845 0.6140 -5.0923
O -3.5508 -1.1259 -5.5321
C -2.7565 -1.0204 -4.3649
S 1.6369 2.9668 1.2974
C -0.9607 0.7815 -0.6273
H 2.6669 -1.1134 2.1580
H 0.8061 -2.2274 0.8228
C -1.7813 0.7835 -1.7388
H 0.0142 0.3605 2.2123
O 1.0713 2.6496 2.5734
C 0.7411 -2.5472 3.5624
C 2.1868 1.4224 0.5393
F -1.4892 1.1784 0.5488
C 0.7433 -0.2754 1.7011
H -4.3180 -0.5602 -5.4285
H 3.0561 1.1456 1.1337
H -2.8128 1.0896 -1.6256
C 0.3759 0.3971 -0.6699
H -0.7619 -1.4550 0.6796

Structure: NS(=O)(=O)CN(c1ccc(CCO)cc1F)[C@H]1CC[C@H](F)CC1

24
C5H8N8O2S
N -1.7414 1.5908 -0.4878
H -2.4527 -0.2641 -0.9400
H 3.1058 -2.2777 1.1603
H 2.0882 1.0243 -0.4029
N 2.1744 -2.0335 1.4655
C -1.8707 2.8753 -0.2038
N 0.2112 0.1744 -0.5703
O 3.2078 0.1664 1.7878
O 0.7576 -0.1343 2.1717
H 2.0666 -0.6885 -0.9272
N 0.2932 2.4613 0.0042
H 1.4461 -2.5096 0.9349
H -0.4468 4.3382 0.3550
H -3.0809 -2.8176 -1.1330
H -2.7890 3.4346 -0.1996
N -1.8424 -1.0684 -0.9135
C 1.6147 0.0557 -0.2769
N 0.0170 -2.1919 -0.5901
C -0.4017 1.3922 -0.3401
N -0.6804 3.4016 0.0814
C -2.1009 -2.4097 -0.9653
N -1.0144 -3.1008 -0.7852
S 1.9518 -0.4222 1.4485
C -0.5132 -0.9965 -0.6737

Structure: NS(=O)(=O)CN(c1nc[nH]n1)c1nnc[nH]1

35
C9H14N8O3S
C -1.5249 0.4624 -1.8098
O -1.9558 -0.9265 0.4415
N 0.7465 0.0002 2.0749
H -2.1524 1.1965 -2.3143
H 2.0731 3.0240 5.1305
C 0.8568 -1.2327 -2.4678
H -4.3108 -0.5274 -0.1388
S -2.2704 0.3427 -0.1632
H -0.0112 -0.6594 2.1230
N 1.2277 -3.3565 -3.1192
C 0.4935 -1.3190 -3.7951
H -0.3460 -0.1712 4.7571
O 1.9908 1.2412 0.6239
N -0.1580 0.8740 -1.8438
H 0.1146 -0.5244 -4.4118
N 1.2804 -2.4666 -2.1150
C 0.3622 0.5862 4.4661
H 0.5976 -3.1474 -5.0920
H -0.0094 1.7483 -1.3572
H 1.8210 0.4624 -1.6065
C 1.2502 0.2998 0.8447
N -3.8699 0.2957 -0.5224
N 1.6282 2.2565 4.6651
N 0.8714 -0.6012 -0.1483
H 0.0423 -1.1379 0.0708
C 0.8850 -0.0835 -1.5084
H -1.6601 -0.5088 -2.2840
C 1.7844 1.8837 3.3704
O -1.9683 1.5613 0.5201
H -4.3407 1.1527 -0.2704
H 1.6403 -2.7363 -1.2173
H 2.4291 2.3936 2.6824
C 0.7460 -2.6604 -4.1438
N 0.7723 1.4906 5.3497
C 0.9647 0.7876 3.2088

Structure: NS(=O)(=O)CN[C@@H](NC(=O)Nc1cn[nH]c1)c1ccn[nH]1